Isomers of C4H8N2 (computed, gas phase, 298.15 K, from a machine-learned potential, ±0.7 kJ/mol)

| isomer | ΔH relative to the lowest isomer listed (kJ/mol) |
| --- | --- |
| C=CC/C=N\N | 0 |
| C=CC/C=N/N | 0 |